Reaction enthalpies from bond strengths (computed, gas phase, 298.15 K, bond dissociation enthalpies in kcal/mol, from a machine-learned potential, ±0.5 kcal/mol)

NC(=O)c1cc(Br)ccn1 + OO -> Oc1cc(Br)ccn1 + NC(=O)O
Broken: C-C in NC(=O)c1cc(Br)ccn1 99.7, O-O in OO 50.1
Formed: C-O in Oc1cc(Br)ccn1 115.0, C-O in NC(=O)O 109.2
ΔH = 149.8 - 224.2 = -74.4 kcal/mol